# Computed vibrations (gas phase, harmonic)

## N[C@@]1(S(N)(=O)=O)CC[C@@H]2CCCC[C@H]2[C@H](CO)C1, C12H24N2O3S

Harmonic vibrations (cm^-1): 49, 55, 77, 91, 108, 128, 175, 194, 197, 215, 235, 256, 262, 275, 300, 317, 321, 339, 353, 368, 394, 408, 411, 445, 460, 471, 513, 524, 546, 550, 572, 631, 656, 716, 795, 807, 839, 850, 874, 881, 892, 909, 938, 944, 951, 976, 983, 998, 1038, 1052, 1074, 1081, 1085, 1097, 1111, 1121, 1123, 1133, 1140, 1159, 1171, 1179, 1214, 1224, 1236, 1247, 1280, 1287, 1295, 1309, 1322, 1328, 1345, 1358, 1367, 1374, 1380, 1384, 1387, 1390, 1396, 1396, 1403, 1410, 1416, 1420, 1485, 1489, 1491, 1495, 1504, 1505, 1510, 1530, 1590, 1667, 2967, 2989, 3004, 3007, 3016, 3017, 3022, 3026, 3031, 3033, 3041, 3060, 3072, 3077, 3079, 3085, 3087, 3099, 3122, 3488, 3532, 3576, 3644, 3839
Zero-point energy: 976 kJ/mol
Entropy at 298.15 K (vibrations below 60 cm^-1 counted as 60): 563.2 J/(mol K)
Rotational constants (GHz): 0.654, 0.249, 0.208

## N[C@@]1(S(N)(=O)=O)CCCS1, C4H10N2O2S2

Harmonic vibrations (cm^-1): 69, 78, 157, 216, 244, 254, 286, 305, 327, 349, 398, 414, 455, 499, 521, 565, 629, 654, 699, 805, 858, 873, 888, 922, 939, 997, 1036, 1062, 1087, 1113, 1179, 1204, 1216, 1273, 1294, 1318, 1351, 1371, 1393, 1483, 1488, 1503, 1585, 1657, 3064, 3065, 3070, 3114, 3126, 3136, 3485, 3535, 3586, 3650
Zero-point energy: 418 kJ/mol
Entropy at 298.15 K (vibrations below 60 cm^-1 counted as 60): 419.2 J/(mol K)
Rotational constants (GHz): 1.766, 0.833, 0.788

## N[C@@]1(S(N)(=O)=O)CO[C@@H](N(Cc2cncnn2)B(O)O)C1, C8H15BN6O5S

Harmonic vibrations (cm^-1): 24, 28, 28, 57, 60, 80, 116, 125, 153, 172, 190, 208, 235, 247, 257, 287, 330, 357, 369, 379, 386, 394, 416, 429, 447, 452, 478, 486, 518, 540, 592, 618, 642, 655, 665, 668, 688, 764, 793, 796, 801, 849, 866, 896, 906, 931, 934, 977, 1000, 1004, 1026, 1045, 1049, 1059, 1076, 1082, 1088, 1107, 1116, 1134, 1148, 1192, 1195, 1214, 1226, 1247, 1279, 1315, 1321, 1327, 1334, 1351, 1390, 1393, 1404, 1406, 1417, 1439, 1450, 1490, 1494, 1509, 1518, 1558, 1593, 1612, 1665, 3003, 3021, 3035, 3093, 3125, 3146, 3151, 3161, 3209, 3489, 3532, 3580, 3620, 3642, 3888
Zero-point energy: 731 kJ/mol
Entropy at 298.15 K (vibrations below 60 cm^-1 counted as 60): 604.7 J/(mol K)
Rotational constants (GHz): 0.512, 0.174, 0.148

## N[C@@]1(S(N)(=O)=O)CO[C@H](N(Cc2cncnn2)B(O)O)C1, C8H15BN6O5S

Harmonic vibrations (cm^-1): 31, 35, 52, 58, 88, 96, 109, 135, 151, 174, 194, 209, 236, 257, 274, 304, 315, 321, 341, 355, 368, 385, 405, 434, 447, 475, 497, 511, 516, 550, 567, 583, 640, 650, 656, 672, 692, 739, 748, 795, 809, 846, 853, 885, 885, 923, 944, 974, 1001, 1021, 1026, 1031, 1057, 1074, 1090, 1092, 1099, 1113, 1133, 1144, 1166, 1186, 1199, 1213, 1231, 1266, 1270, 1289, 1303, 1337, 1348, 1356, 1387, 1394, 1402, 1416, 1435, 1447, 1452, 1481, 1490, 1511, 1518, 1564, 1600, 1613, 1646, 2988, 3057, 3072, 3078, 3122, 3123, 3131, 3172, 3213, 3494, 3527, 3586, 3623, 3642, 3883
Zero-point energy: 731 kJ/mol
Entropy at 298.15 K (vibrations below 60 cm^-1 counted as 60): 600.5 J/(mol K)
Rotational constants (GHz): 0.409, 0.228, 0.164

## N[C@@]1(S(N)(=O)=O)O[C@]1(F)OC(=O)c1nc[nH]n1, C5H6FN5O5S

Harmonic vibrations (cm^-1): 29, 41, 70, 100, 122, 136, 156, 190, 221, 241, 255, 291, 317, 346, 371, 385, 396, 462, 482, 512, 532, 550, 588, 600, 611, 671, 678, 687, 693, 749, 781, 808, 866, 876, 900, 935, 990, 1005, 1117, 1120, 1129, 1167, 1175, 1210, 1220, 1257, 1308, 1311, 1380, 1440, 1473, 1490, 1537, 1547, 1612, 1646, 1816, 3276, 3505, 3530, 3627, 3632, 3666
Zero-point energy: 394 kJ/mol
Entropy at 298.15 K (vibrations below 60 cm^-1 counted as 60): 515.2 J/(mol K)
Rotational constants (GHz): 0.842, 0.300, 0.262

## N[C@@]1(S(N)(=O)=O)OO[C@@H](C=O)[C@@H]1O[C@]1(NCS)CCCO1, C9H17N3O7S2

Harmonic vibrations (cm^-1): 18, 22, 41, 54, 64, 82, 90, 98, 107, 121, 128, 140, 179, 207, 226, 238, 260, 273, 277, 294, 303, 327, 345, 366, 388, 416, 424, 470, 491, 498, 532, 562, 605, 616, 648, 662, 682, 698, 713, 750, 763, 787, 796, 820, 848, 856, 870, 878, 884, 901, 945, 969, 988, 1005, 1025, 1038, 1054, 1068, 1072, 1082, 1092, 1120, 1128, 1160, 1192, 1193, 1207, 1227, 1237, 1260, 1272, 1275, 1281, 1298, 1330, 1338, 1342, 1348, 1356, 1397, 1403, 1420, 1427, 1479, 1485, 1510, 1512, 1539, 1584, 1651, 1780, 2704, 2966, 3008, 3069, 3074, 3090, 3118, 3121, 3124, 3136, 3153, 3153, 3514, 3521, 3533, 3612, 3649
Zero-point energy: 768 kJ/mol
Entropy at 298.15 K (vibrations below 60 cm^-1 counted as 60): 647.4 J/(mol K)
Rotational constants (GHz): 0.403, 0.213, 0.164